Distorted molecules, calculated positions (Å) and forces (eV/Å, ±0.009). Atoms in the order of the SMILES, hydrogens last

C=C/C=C/C=C\C=C/[SiH3]

Energy above the relaxed shape: 1.45 eV

atom x y z Fx Fy Fz
C1 4.70 0.13 -1.55 -1.29 -0.25 -0.07
C2 3.37 -0.26 -1.36 3.32 -3.05 -1.34
C3 2.47 0.47 -0.61 -4.58 1.10 1.52
C4 1.13 0.05 -0.41 2.78 3.39 1.50
C5 0.19 0.86 0.42 5.33 0.57 -2.20
C6 -1.02 0.55 0.66 -3.15 -4.76 -1.11
C7 -1.63 -0.79 0.21 -3.20 4.82 3.23
C8 -2.92 -1.11 0.42 0.14 3.33 1.92
Si9 -4.20 0.00 1.37 0.85 -0.90 -0.02
H10 5.02 1.11 -1.17 -0.16 -0.62 -0.26
H11 5.46 -0.48 -2.09 -0.88 0.42 0.51
H12 3.05 -1.36 -1.65 0.67 2.44 0.30
H13 2.69 1.46 -0.19 0.37 -0.56 -0.32
H14 0.85 -0.85 -0.79 -0.81 -2.15 -0.91
H15 0.60 1.82 0.72 -0.13 -0.02 0.20
H16 -1.64 1.16 1.19 -1.72 1.70 1.51
H17 -1.13 -1.40 -0.35 3.30 -3.28 -2.86
H18 -3.29 -2.00 0.10 -0.77 -2.39 -1.07
H19 -4.83 0.97 0.47 -0.02 0.20 -0.09
H20 -5.25 -0.86 1.95 -0.08 -0.12 -0.15
H21 -3.59 0.65 2.55 0.04 0.11 -0.29

CN(/C=C/[N+](=O)[O-])CCCl

Energy above the relaxed shape: 0.30 eV

atom x y z Fx Fy Fz
C1 -1.54 -0.22 -0.71 0.35 1.75 -2.08
N2 -0.44 0.50 -0.08 -1.56 0.32 1.86
C3 0.81 0.37 -0.50 -0.42 -2.24 -3.13
C4 1.14 -0.33 -1.65 0.55 0.53 0.97
N5 2.54 -0.37 -2.00 -0.23 0.40 0.27
O6 2.82 -1.01 -3.02 0.13 0.03 0.14
O7 3.37 0.23 -1.30 -0.55 -0.48 -0.50
C8 -0.67 0.96 1.30 -0.49 -1.47 -0.77
C9 -0.92 -0.16 2.29 0.30 0.04 0.65
Cl10 0.50 -1.24 2.43 0.07 0.02 -0.10
H11 -1.52 0.09 -1.83 -0.19 -0.72 1.68
H12 -2.50 0.12 -0.30 0.33 -0.06 0.02
H13 -1.45 -1.28 -0.63 0.13 -0.63 0.07
H14 1.58 0.79 0.07 1.12 0.73 0.77
H15 0.50 -0.93 -2.31 0.36 0.48 0.48
H16 0.19 1.50 1.62 0.69 0.68 0.23
H17 -1.55 1.58 1.30 -0.37 0.56 0.03
H18 -1.75 -0.82 2.02 0.00 0.37 0.07
H19 -1.05 0.28 3.30 -0.22 -0.31 -0.65

O=C(OCCCO)OCc1ccncc1

Energy above the relaxed shape: 0.72 eV

atom x y z Fx Fy Fz
O1 -0.60 -0.34 -0.71 -2.89 -0.68 -0.50
C2 0.53 -0.03 -0.56 1.71 -0.71 1.95
O3 1.24 0.74 -1.31 0.92 0.84 -0.41
C4 0.56 1.31 -2.48 -0.56 -1.47 0.97
C5 0.88 0.45 -3.66 -1.29 0.90 -2.49
C6 0.34 -0.99 -3.65 0.13 1.28 1.84
O7 -1.04 -0.99 -3.46 -1.36 -0.07 0.81
O8 1.27 -0.46 0.47 0.53 0.46 -0.05
C9 0.62 -1.27 1.50 0.32 0.18 -0.84
C10 -0.11 -0.40 2.48 -2.78 -1.65 -2.42
C11 0.51 0.26 3.45 4.65 -0.69 -0.31
C12 -0.17 1.01 4.30 -1.30 2.75 2.74
N13 -1.48 1.17 4.25 -0.34 0.59 1.31
C14 -2.14 0.50 3.33 -1.49 0.32 -0.28
C15 -1.54 -0.27 2.39 2.18 -1.03 -0.61
H16 0.97 2.28 -2.54 0.32 1.03 -0.29
H17 -0.50 1.33 -2.23 0.24 0.19 -0.32
H18 1.93 0.41 -3.82 0.88 0.14 -0.06
H19 0.43 1.04 -4.57 0.76 -1.27 1.53
H20 0.84 -1.53 -2.82 -0.02 0.00 -0.45
H21 0.55 -1.46 -4.57 0.16 -0.42 -0.69
H22 -1.28 -0.77 -2.52 0.71 -0.31 -1.22
H23 -0.04 -1.95 0.95 -0.01 -0.06 0.46
H24 1.47 -1.80 1.97 -0.53 0.23 -0.18
H25 1.62 0.24 3.54 -0.93 -0.21 -0.11
H26 0.35 1.59 5.09 -0.37 -0.41 -0.51
H27 -3.23 0.60 3.31 0.39 0.13 0.17
H28 -2.09 -0.78 1.62 -0.01 -0.05 -0.06

CNC(=O)CP(=O)(OC)OC

Energy above the relaxed shape: 1.90 eV

atom x y z Fx Fy Fz
C1 -2.87 -1.79 -0.18 -0.01 -0.01 -0.04
N2 -1.96 -0.70 -0.47 -0.01 0.04 -0.03
C3 -1.80 0.31 0.41 -0.06 -0.04 -0.03
O4 -2.44 0.40 1.44 -0.01 0.02 0.02
C5 -0.76 1.35 0.02 -0.03 -0.02 0.02
P6 0.84 0.64 -0.36 0.02 1.06 -0.90
O7 0.79 -0.37 -1.43 0.03 0.07 0.07
O8 1.71 1.92 -0.64 0.00 0.02 -0.02
C9 3.07 1.74 -1.05 -0.01 -0.01 -0.04
O10 1.45 0.12 0.99 -0.71 1.23 -1.41
C11 0.87 -1.10 1.26 6.10 -1.65 5.94
H12 -2.47 -2.45 0.59 0.01 0.00 0.01
H13 -3.04 -2.36 -1.09 0.01 0.01 0.02
H14 -3.81 -1.38 0.18 0.00 0.00 0.00
H15 -1.25 -0.82 -1.18 -0.02 -0.01 0.02
H16 -0.68 2.06 0.83 0.01 0.00 0.00
H17 -1.10 1.88 -0.88 0.02 -0.02 0.01
H18 3.43 2.72 -1.35 0.01 0.01 0.00
H19 3.12 1.05 -1.89 0.00 0.01 0.01
H20 3.66 1.36 -0.22 0.03 -0.01 0.01
H21 0.11 -1.15 1.95 -2.51 0.39 0.73
H22 1.09 -1.90 0.65 -0.25 -1.41 -2.26
H23 1.84 -1.47 2.20 -2.63 0.32 -2.14

CC(=O)NC(=O)Nc1ccc(C#N)cc1

Energy above the relaxed shape: 5.80 eV

atom x y z Fx Fy Fz
C1 -1.19 4.12 1.96 0.77 -0.12 2.23
C2 -0.66 2.78 1.43 4.75 3.41 3.27
O3 0.50 2.46 1.79 -1.74 -0.59 -0.64
N4 -1.38 2.16 0.58 -7.26 2.37 -2.46
C5 -1.20 0.99 -0.08 -10.65 -0.23 -5.74
O6 -2.22 0.58 -0.85 3.75 1.72 3.05
N7 -0.12 0.42 0.04 4.34 -3.91 0.45
C8 0.28 -0.88 -0.41 0.59 2.89 1.17
C9 1.51 -1.21 0.01 3.43 -3.04 0.51
C10 2.03 -2.50 -0.57 2.81 3.38 4.93
C11 1.37 -3.38 -1.27 -6.63 7.19 -0.72
C12 1.77 -4.46 -1.82 7.11 -13.63 -5.03
N13 2.37 -5.53 -2.21 -4.43 7.41 2.51
C14 0.10 -2.70 -1.76 1.35 -11.47 -4.61
C15 -0.43 -1.66 -1.34 -4.97 6.77 1.30
H16 -1.54 4.81 1.23 0.16 0.37 -0.97
H17 -0.33 4.63 2.61 -2.11 -1.27 -1.38
H18 -2.11 3.94 2.56 0.90 0.08 0.03
H19 -2.40 2.71 0.32 3.95 -2.69 0.76
H20 0.35 0.88 0.76 2.30 0.21 1.19
H21 2.25 -0.75 0.85 -2.35 -0.65 -2.40
H22 2.98 -2.78 -0.16 0.48 -0.02 -0.05
H23 -0.50 -3.51 -2.53 1.46 2.74 2.04
H24 -1.45 -1.23 -1.67 1.98 -0.93 0.54

FC[SiH2]OCc1ccc(C(F)(F)F)cc1

Energy above the relaxed shape: 1.04 eV

atom x y z Fx Fy Fz
F1 -0.64 2.12 2.04 0.00 0.00 -0.01
C2 -0.93 2.37 0.70 0.01 -0.01 0.02
Si3 0.56 3.11 -0.17 0.00 0.00 -0.03
O4 1.88 2.14 -0.14 0.01 0.00 0.02
C5 2.03 0.98 -0.95 0.05 0.05 0.01
C6 1.08 -0.12 -0.54 0.07 0.14 -0.39
C7 0.32 -0.78 -1.49 0.34 1.02 -3.85
C8 -0.57 -1.79 -1.11 -0.05 0.00 -0.40
C9 -0.69 -2.12 0.23 0.09 0.08 0.07
C10 -1.70 -3.15 0.65 -0.02 -0.02 -0.04
F11 -1.91 -4.06 -0.31 0.00 0.01 0.01
F12 -2.88 -2.60 0.94 0.02 0.00 0.00
F13 -1.30 -3.81 1.75 0.00 0.02 -0.01
C14 0.07 -1.46 1.19 -0.03 -0.03 -0.02
C15 0.95 -0.47 0.81 -0.08 -0.07 -0.04
H16 -1.78 3.07 0.67 -0.01 0.01 0.00
H17 -1.26 1.43 0.24 -0.01 0.00 -0.01
H18 0.15 3.35 -1.58 0.00 0.00 0.01
H19 0.96 4.35 0.50 0.00 0.00 0.01
H20 1.87 1.23 -2.00 -0.02 -0.03 0.01
H21 3.06 0.65 -0.83 -0.01 -0.01 0.01
H22 0.43 -0.43 -2.85 -0.38 -1.17 4.57
H23 -1.16 -2.30 -1.85 0.01 0.00 0.02
H24 -0.04 -1.72 2.24 0.00 0.00 0.01
H25 1.53 0.07 1.55 0.02 0.02 -0.01

CC(C)[C@H]1C[C@@H]1/C=C/F

Energy above the relaxed shape: 0.34 eV

atom x y z Fx Fy Fz
C1 -2.12 -0.83 0.49 -1.28 -0.67 1.14
C2 -0.74 -0.60 1.09 -1.30 1.14 0.81
C3 -0.84 0.06 2.48 0.15 -1.68 0.01
C4 0.07 0.25 0.21 -0.20 0.72 -1.52
C5 1.51 0.14 0.16 2.98 0.48 1.61
C6 0.82 -0.35 -1.00 -1.72 -0.82 -0.96
C7 0.83 0.35 -2.31 -0.04 -0.18 0.59
C8 1.84 1.12 -2.70 0.58 -0.31 0.43
F9 1.85 1.68 -3.90 -0.06 0.51 -0.63
H10 -2.68 0.12 0.39 0.32 -0.22 -0.08
H11 -2.75 -1.47 1.18 0.80 0.71 -0.84
H12 -2.09 -1.33 -0.48 0.11 0.09 -0.04
H13 -0.25 -1.53 1.19 0.67 -1.36 0.18
H14 -1.40 -0.59 3.17 0.02 0.26 -0.25
H15 0.14 0.19 2.92 0.24 0.15 -0.04
H16 -1.33 1.00 2.42 -0.48 0.92 -0.06
H17 -0.29 1.25 0.02 -0.34 0.26 -0.02
H18 1.98 -0.55 0.83 0.02 -0.39 0.07
H19 2.15 1.01 0.06 -0.20 0.38 -0.01
H20 0.69 -1.43 -1.03 0.08 0.24 -0.28
H21 -0.03 0.26 -2.97 0.09 -0.10 -0.02
H22 2.76 1.32 -2.15 -0.44 -0.14 -0.10